Conformers (computed, gas phase, atoms numbered as in the SMILES, hydrogens last, ±0.4 kJ/mol)

**SC/C=C\C1CC1**

{"conformer": "1", "shape": "H8-S1-C2-C3 57°; S1-C2-C3-C4 -119°; C3-C4-C5-C6 123°", "relative_energy_kj_per_mol": 0.00}
{"conformer": "2", "shape": "H8-S1-C2-C3 -57°; S1-C2-C3-C4 115°; C3-C4-C5-C6 76°", "relative_energy_kj_per_mol": 1.97}
{"conformer": "3", "shape": "H8-S1-C2-C3 -57°; S1-C2-C3-C4 -109°; C3-C4-C5-C6 122°", "relative_energy_kj_per_mol": 2.17}
{"conformer": "4", "shape": "H8-S1-C2-C3 58°; S1-C2-C3-C4 101°; C3-C4-C5-C6 142°", "relative_energy_kj_per_mol": 4.67}
{"conformer": "5", "shape": "H8-S1-C2-C3 171°; S1-C2-C3-C4 100°; C3-C4-C5-C6 144°", "relative_energy_kj_per_mol": 5.48}

**O=C1CC[C@H](Br)C[C@@H]1Br**

{"conformer": "1", "shape": "differs in other angles", "relative_energy_kj_per_mol": 0.00}
{"conformer": "2", "shape": "differs in other angles", "relative_energy_kj_per_mol": 4.73}
{"conformer": "3", "shape": "differs in other angles", "relative_energy_kj_per_mol": 15.84}